**Bond dissociation enthalpies of O=C1CC(CO)CN1S (computed, gas phase, 298.15 K, ±2 kJ/mol)**

bond,radicals formed,bond dissociation enthalpy (kJ/mol)
C-C,O=C1C[CH]CN1S + [CH2]O,353
C-O,[CH2]C1CC(=O)N(S)C1 + [OH],391
N-S,O=C1CC(CO)C[N]1 + [SH],293
C-H,O=C1[CH]C(CO)CN1S + [H],397
C-H,O=C1C[C](CO)CN1S + [H],413
C-H,O=C1CC([CH]O)CN1S + [H],394
O-H,[O]CC1CC(=O)N(S)C1 + [H],438
C-H,O=C1CC(CO)[CH]N1S + [H],393
S-H,O=C1CC(CO)CN1[S] + [H],308